Acidities of O=C(CF)c1cccc(Cc2ccccc2)c1 (computed, isolated molecules, 298.15 K, machine-learned potential, ±0.6 kcal/mol)

ion formed: atom; deprotonation enthalpy (kcal/mol)
O=C([CH-]F)c1cccc(Cc2ccccc2)c1: C; 356.4